**Electron affinities of radicals (computed, gas phase, 298.15 K, ±2 kJ/mol)**

radical,anion,electron affinity (kJ/mol)
CC(C)c1c(C[O])cccc1C(N)=O,CC(C)c1c(C[O-])cccc1C(N)=O,226
CC(C)c1c(CO)cccc1C([NH])=O,CC(C)c1c(CO)cccc1C([NH-])=O,311
[CH2]S(=O)(=O)CCO[N+](=O)[O-],[CH2-]S(=O)(=O)CCO[N+](=O)[O-],260
Cc1cccc(C([O])=O)c1-c1ccccc1,Cc1cccc(C(=O)[O-])c1-c1ccccc1,337
[CH2]C(=O)c1cc(C(=O)OC)no1,[CH2-]C(=O)c1cc(C(=O)OC)no1,247